Calculated positions (bohr), a relaxed molecule. Atoms in no particular order

H1: at (-0.131, -1.602, -3.647)
H2: at (-0.361, 2.769, -2.222)
C3: at (-0.054, -1.153, -1.667)
N4: at (0.397, -4.643, 1.707)
H5: at (0.181, 3.798, 2.018)
C6: at (0.188, -3.136, 0.125)
N7: at (-0.228, 1.998, 1.606)
C8: at (-0.191, 1.261, -0.856)
H9: at (0.201, 0.710, 2.938)

SMILES: N#C/C=C\N